Isomers (computed, gas phase, 298.15 K)

C19H33NO3 (±1.4 kJ/mol):

isomer,enthalpy above the lowest of these (kJ/mol)
O=C(CCO[C@@]12CCC[C@@H]1CCC2)N[C@H]1CCCC[C@H](CO)C1,0.0
O=C(CCO[C@@]12CCC[C@@H]1CCC2)N[C@H]1CCCC[C@@H](CO)C1,20.8
O=C(CCO[C@@]12CCC[C@H]1CCC2)N[C@H]1CCCC[C@@H](CO)C1,41.5
O=C(CCO[C@@]12CCC[C@H]1CCC2)N[C@H]1CCCC[C@H](CO)C1,51.0

C11H19F2OP (±1 kJ/mol):

isomer,enthalpy above the lowest of these (kJ/mol)
CP(C)[C@@H]1CC[C@@H](C(=O)CC(F)F)CC1,0.0
CP(C)[C@@H]1CC[C@H](C(=O)CC(F)F)CC1,3.3

C5H8ClF (±0.7 kJ/mol):

isomer,enthalpy above the lowest of these (kJ/mol)
FC/C=C/CCCl,0.0
FC/C=C\CCCl,4.9

C12H18N3O2PS (±3 kJ/mol):

isomer,enthalpy above the lowest of these (kJ/mol)
CP(C)c1ncc(NC(=O)[C@]23CC[C@H]2SCNC3)o1,0.0
COc1cnnnc1C(=O)[C@H]1CCCS[C@@H]1P(C)C,137.1

C16H23NO4S (±1.3 kJ/mol):

isomer,enthalpy above the lowest of these (kJ/mol)
CO[C@H]1CO[C@H](CO)[C@@H](Sc2ccccc2)[C@@H](CNC=O)C1,0.0
CO[C@H]1CO[C@H](CO)[C@@H](Sc2ccccc2)[C@H](CNC=O)C1,8.0
CO[C@H]1CO[C@H](CO)[C@H](Sc2ccccc2)[C@@H](CNC=O)C1,14.2
CO[C@H]1CO[C@H](CO)[C@H](Sc2ccccc2)[C@H](CNC=O)C1,16.7

C10H7ClO (±2 kJ/mol):

isomer,enthalpy above the lowest of these (kJ/mol)
Oc1ccc2cccc(Cl)c2c1,0.0
Clc1cocc1-c1ccccc1,108.6
O=CC=C=Cc1ccc(Cl)cc1,200.2